Bonds broken and formed, calculated (isolated molecules, 298.15 K, bond dissociation enthalpies in kcal/mol, ±0.6 kcal/mol)

CC(=O)c1cc2ccc([N+](=O)[O-])cc2o1 + chlorine (ClCl) -> O=C(CCl)c1cc2ccc([N+](=O)[O-])cc2o1 + hydrogen chloride (Cl): ΔH -23.1 kcal/mol
  broken: C-H in CC(=O)c1cc2ccc([N+](=O)[O-])cc2o1 95.8, Cl-Cl in chlorine (ClCl) 57.8
  formed: C-Cl in O=C(CCl)c1cc2ccc([N+](=O)[O-])cc2o1 73.7, H-Cl in hydrogen chloride (Cl) 103.0